# Enthalpies of homolysis (computed, gas phase, 298.15 K, ±0.5 kcal/mol)

## Cc1ccc(CBr)cc1

{"bond": "C-Br", "radicals_formed": "[CH2]c1ccc(C)cc1 + bromine atom ([Br])", "enthalpy_of_homolysis_kcal_per_mol": 58.5}
{"bond": "C-H", "radicals_formed": "Cc1ccc([CH]Br)cc1 + hydrogen atom ([H])", "enthalpy_of_homolysis_kcal_per_mol": 88.1}
{"bond": "C-H", "radicals_formed": "[CH2]c1ccc(CBr)cc1 + hydrogen atom ([H])", "enthalpy_of_homolysis_kcal_per_mol": 89.2}
{"bond": "C-C", "radicals_formed": "Cc1cc[c]cc1 + [CH2]Br", "enthalpy_of_homolysis_kcal_per_mol": 103.0}
{"bond": "C-C", "radicals_formed": "methyl radical ([CH3]) + BrCc1cc[c]cc1", "enthalpy_of_homolysis_kcal_per_mol": 103.6}
{"bond": "C-H", "radicals_formed": "Cc1[c]cc(CBr)cc1 + hydrogen atom ([H])", "enthalpy_of_homolysis_kcal_per_mol": 112.7}
{"bond": "C-H", "radicals_formed": "Cc1c[c]c(CBr)cc1 + hydrogen atom ([H])", "enthalpy_of_homolysis_kcal_per_mol": 113.0}

## C#Cc1cc2cccc(S(C)(=O)=O)c2[nH]1

{"bond": "C-S", "radicals_formed": "C#Cc1cc2cccc([S](=O)=O)c2[nH]1 + methyl radical ([CH3])", "enthalpy_of_homolysis_kcal_per_mol": 72.3}
{"bond": "C-S", "radicals_formed": "C#Cc1cc2ccc[c]c2[nH]1 + C[S](=O)=O", "enthalpy_of_homolysis_kcal_per_mol": 87.7}
{"bond": "N-H", "radicals_formed": "C#CC1=Cc2cccc(S(C)(=O)=O)c2[N]1 + hydrogen atom ([H])", "enthalpy_of_homolysis_kcal_per_mol": 98.9}
{"bond": "C-H", "radicals_formed": "C#Cc1cc2cccc(S([CH2])(=O)=O)c2[nH]1 + hydrogen atom ([H])", "enthalpy_of_homolysis_kcal_per_mol": 104.1}
{"bond": "C-H", "radicals_formed": "C#Cc1cc2[c]ccc(S(C)(=O)=O)c2[nH]1 + hydrogen atom ([H])", "enthalpy_of_homolysis_kcal_per_mol": 113.4}
{"bond": "C-H", "radicals_formed": "C#Cc1cc2c[c]cc(S(C)(=O)=O)c2[nH]1 + hydrogen atom ([H])", "enthalpy_of_homolysis_kcal_per_mol": 113.7}
{"bond": "C-H", "radicals_formed": "C#Cc1cc2cc[c]c(S(C)(=O)=O)c2[nH]1 + hydrogen atom ([H])", "enthalpy_of_homolysis_kcal_per_mol": 114.7}
{"bond": "C-H", "radicals_formed": "C#Cc1[c]c2cccc(S(C)(=O)=O)c2[nH]1 + hydrogen atom ([H])", "enthalpy_of_homolysis_kcal_per_mol": 120.8}
{"bond": "C-H", "radicals_formed": "[C]#Cc1cc2cccc(S(C)(=O)=O)c2[nH]1 + hydrogen atom ([H])", "enthalpy_of_homolysis_kcal_per_mol": 126.0}
{"bond": "C-C", "radicals_formed": "[C]#C + CS(=O)(=O)c1cccc2c[c][nH]c12", "enthalpy_of_homolysis_kcal_per_mol": 146.7}

## CC(=O)c1ccncc1C(=O)O

{"bond": "C-C", "radicals_formed": "methyl radical ([CH3]) + O=[C]c1ccncc1C(=O)O", "enthalpy_of_homolysis_kcal_per_mol": 80.1}
{"bond": "C-C", "radicals_formed": "acetyl radical (C[C]=O) + O=C(O)c1[c]ccnc1", "enthalpy_of_homolysis_kcal_per_mol": 93.0}
{"bond": "C-H", "radicals_formed": "[CH2]C(=O)c1ccncc1C(=O)O + hydrogen atom ([H])", "enthalpy_of_homolysis_kcal_per_mol": 97.2}
{"bond": "C-C", "radicals_formed": "CC(=O)c1[c]cncc1 + O=[C]O", "enthalpy_of_homolysis_kcal_per_mol": 101.3}
{"bond": "C-H", "radicals_formed": "CC(=O)c1c[c]ncc1C(=O)O + hydrogen atom ([H])", "enthalpy_of_homolysis_kcal_per_mol": 107.7}
{"bond": "C-H", "radicals_formed": "CC(=O)c1ccn[c]c1C(=O)O + hydrogen atom ([H])", "enthalpy_of_homolysis_kcal_per_mol": 108.1}
{"bond": "C-O", "radicals_formed": "CC(=O)c1ccncc1[C]=O + hydroxyl radical ([OH])", "enthalpy_of_homolysis_kcal_per_mol": 110.2}
{"bond": "O-H", "radicals_formed": "CC(=O)c1ccncc1C([O])=O + hydrogen atom ([H])", "enthalpy_of_homolysis_kcal_per_mol": 111.1}
{"bond": "C-H", "radicals_formed": "CC(=O)c1[c]cncc1C(=O)O + hydrogen atom ([H])", "enthalpy_of_homolysis_kcal_per_mol": 113.8}